# Geometry, calculated (isolated molecules, Å, at the energy minimum)

30
C13H16S
H -3.094 -0.571 0.461
C -2.014 -0.435 0.396
H -1.652 -1.086 -0.405
H -0.113 4.761 -0.444
C 1.077 -2.879 -1.336
C 1.217 -0.286 1.445
H -0.458 3.252 -1.316
H -2.015 -0.565 2.551
H -0.065 0.654 2.869
C -0.161 0.283 1.846
C -1.314 -0.734 1.734
H 1.012 -2.922 0.806
H -1.645 3.910 -0.161
C -0.624 1.387 0.922
H 1.953 0.519 1.491
C 1.360 -0.709 -2.331
C 1.382 -0.132 -1.066
H 1.503 -1.029 2.192
H -2.081 1.591 -0.651
C 1.201 -2.084 -2.470
H 1.471 -0.086 -3.207
H 0.967 -3.950 -1.434
H 1.187 -2.534 -3.453
C 1.243 -0.917 0.080
C -1.627 0.994 0.126
C 1.100 -2.297 -0.073
S 0.228 2.905 0.961
H 1.510 0.938 -0.960
C -0.586 3.785 -0.375
H -0.963 -1.763 1.804
SMILES: CSC1=CCC[C@H]1Cc1ccccc1

18
C6H10S2
S -1.139 -1.470 -1.342
S -0.345 -0.838 2.097
H 1.790 1.522 0.200
C 0.463 -0.108 0.630
C 0.884 1.363 0.786
H -0.998 2.477 0.907
H 0.099 3.087 -0.319
H 0.353 -2.865 -0.063
H -1.522 -0.223 1.936
H 1.103 -2.339 -1.602
H -1.553 1.473 -1.592
H 1.324 -0.756 0.468
C -0.258 2.176 0.160
C -0.470 -0.061 -0.557
H 1.093 1.619 1.821
C -0.855 1.198 -0.813
C 0.186 -2.669 -1.119
H -0.156 -3.584 -1.597
SMILES: CSC1=CCC[C@H]1S

21
C7H12S2
H -1.503 -1.247 2.301
H -2.827 -0.140 1.818
H 1.420 1.081 -2.018
C 2.258 -0.812 0.340
H 0.100 2.699 -0.275
C 0.338 1.079 -1.867
H -1.197 -0.380 -2.302
H 2.150 0.130 0.874
C -0.439 0.718 0.334
H 0.410 -1.094 -2.261
H 2.529 -0.627 -0.698
H -0.096 1.650 -2.688
C -0.232 -0.350 -1.796
H -2.192 -0.108 3.471
H 3.041 -1.402 0.809
C -1.932 -0.255 2.425
C -0.014 1.654 -0.526
H -1.398 -1.170 -0.134
C -0.452 -0.653 -0.298
S -0.716 1.015 2.032
S 0.752 -1.788 0.457
SMILES: CSC1=CCC[C@H]1SC

27
C12H13FS
S 1.468 1.762 0.412
H 0.568 -1.019 1.550
H 0.348 3.880 0.646
C 0.929 -2.008 -3.064
H 1.564 -2.599 0.184
C 0.040 0.970 1.013
C -0.984 1.466 1.721
H -0.874 0.426 -1.599
F 1.235 -2.478 -4.287
C -1.955 0.383 2.113
H -1.822 0.114 3.165
C 1.470 -2.628 -1.956
H -1.084 2.493 2.041
H -1.722 -1.759 1.620
C 1.145 -2.129 -0.697
C 0.293 -1.038 -0.549
C -1.565 -0.775 1.183
C -0.085 -0.531 0.819
C 0.086 -0.915 -2.962
C -0.226 -0.436 -1.697
H -2.996 0.679 1.989
H 2.129 -3.474 -2.080
H 2.113 3.989 0.794
C 1.234 3.415 1.075
H -2.155 -0.717 0.268
H 1.151 3.385 2.159
H -0.305 -0.455 -3.857
SMILES: CSC1=CCC[C@H]1c1ccc(F)cc1